Calculated reaction enthalpies from bond strengths (gas phase, 298.15 K, bond dissociation enthalpies in kcal/mol, ±0.5 kcal/mol)

CC#CCC[N+](C)(C)[O-] + F (hydrogen fluoride) -> C[N+](C)([O-])CCF + C#CC (propyne): ΔH 14.2 kcal/mol
  broken: C-C in CC#CCC[N+](C)(C)[O-] 124.1, F-H in F (hydrogen fluoride) 136.3
  formed: C-F in C[N+](C)([O-])CCF 112.8, C-H in C#CC (propyne) 133.4